Calculated conformers of OCCON[C@@]1(S)CC[C@H]2CCC[C@H]21 (isolated molecules, atoms numbered as in the SMILES, hydrogens last, machine-learned potential, ±0.1 kcal/mol)

conformer: shape | ΔE (kcal/mol)
1: H15-O1-C2-C3 55°; O1-C2-C3-O4 -64°; C2-C3-O4-N5 174°; C3-O4-N5-C6 -127°; O4-N5-C6-S7 -61° | 0.00
2: H15-O1-C2-C3 -41°; O1-C2-C3-O4 78°; C2-C3-O4-N5 -60°; C3-O4-N5-C6 -121°; O4-N5-C6-S7 71° | 0.41
3: H15-O1-C2-C3 170°; O1-C2-C3-O4 -72°; C2-C3-O4-N5 169°; C3-O4-N5-C6 -120°; O4-N5-C6-S7 -59° | 1.47
4: H15-O1-C2-C3 -171°; O1-C2-C3-O4 66°; C2-C3-O4-N5 -88°; C3-O4-N5-C6 -167°; O4-N5-C6-S7 -62°; hydrogen bond N5-H···O1 2.27 Å | 1.74
5: H15-O1-C2-C3 51°; O1-C2-C3-O4 -61°; C2-C3-O4-N5 173°; C3-O4-N5-C6 125°; O4-N5-C6-S7 171° | 2.74